Reaction energies, calculated (isolated molecules, 298.15 K, ±0.03 eV):

| reaction | type | heat of reaction (eV) | ΔG (eV) |
| --- | --- | --- | --- |
| C=CC(OC=N)c1ccc(N)cc1 + Cl -> CC(Cl)C(OC=N)c1ccc(N)cc1 | addition of hydrogen chloride to the C=C bond | -0.787 | -0.320 |
| C=CC(OC=N)c1ccc(N)cc1 + [H][H] -> CCC(OC=N)c1ccc(N)cc1 | hydrogenation of the C=C bond | -1.376 | -1.004 |
| C=CC(OC=N)c1ccc(N)cc1 + ClCl -> C=CC(OC=N)c1ccc(N)cc1Cl + Cl | chlorination of the aromatic ring | -1.259 | -1.228 |
| C=CC(OC=N)c1ccc(N)cc1 + C=CC=C -> N=COC(c1ccc(N)cc1)C1CC=CCC1 | Diels-Alder reaction with 1,3-butadiene | -1.800 | -1.155 |
| C=CC(OC=N)c1ccc(N)cc1 + O[N+](=O)[O-] -> C=CC(OC=N)c1ccc(N)cc1[N+](=O)[O-] + O | nitration of the aromatic ring with nitric acid | -1.171 | -1.093 |
| C=CC(OC=N)c1ccc(N)cc1 + Cl -> N=COC(CCCl)c1ccc(N)cc1 | addition of hydrogen chloride to the C=C bond | -0.723 | -0.251 |
| C=CC(OC=N)c1ccc(N)cc1 + C -> C=C + CC(OC=N)c1ccc(N)cc1 | exchange of groups with methane | 0.162 | 0.120 |
| C=CC(OC=N)c1ccc(N)cc1 + [H][H] -> C=CC(OCN)c1ccc(N)cc1 | hydrogenation of the C=N bond | -0.667 | -0.318 |
| C#Cc1cc(CC)cc(N(C)C)n1 + O[N+](=O)[O-] -> C#Cc1cc(CC)c([N+](=O)[O-])c(N(C)C)n1 + O | nitration of the aromatic ring with nitric acid | -1.006 | -0.906 |
| C#Cc1cc(CC)cc(N(C)C)n1 + [H][H] -> C=Cc1cc(CC)cc(N(C)C)n1 | hydrogenation of the C#C bond to C=C | -1.898 | -1.507 |
| C#Cc1cc(CC)cc(N(C)C)n1 + O[N+](=O)[O-] -> C#Cc1nc(N(C)C)cc(CC)c1[N+](=O)[O-] + O | nitration of the aromatic ring with nitric acid | -1.096 | -1.031 |
| C#Cc1cc(CC)cc(N(C)C)n1 + C -> C#C + CCc1cc(C)nc(N(C)C)c1 | exchange of groups with methane | 0.229 | 0.209 |
| C#Cc1cc(CC)cc(N(C)C)n1 + ClCl -> C#Cc1cc(CCCl)cc(N(C)C)n1 + Cl | chlorination of a saturated carbon | -1.235 | -1.216 |
| C#Cc1cc(CC)cc(N(C)C)n1 + ClCl -> C#Cc1cc(C(C)Cl)cc(N(C)C)n1 + Cl | chlorination of a saturated carbon | -1.281 | -1.246 |
| C#Cc1cc(CC)cc(N(C)C)n1 + ClCl -> C#Cc1cc(CC)c(Cl)c(N(C)C)n1 + Cl | chlorination of the aromatic ring | -1.101 | -1.033 |
| C#Cc1cc(CC)cc(N(C)C)n1 + ClCl -> C#Cc1nc(N(C)C)cc(CC)c1Cl + Cl | chlorination of the aromatic ring | -1.214 | -1.180 |
| COC(=O)C(N)C(=O)OCC=O + ClCl -> COC(=O)C(N)(Cl)C(=O)OCC=O + Cl | chlorination of a saturated carbon | -1.148 | -1.102 |
| COC(=O)C(N)C(=O)OCC=O + C#N -> COC(=O)C(N)C(=O)OCC(O)C#N | addition of hydrogen cyanide to the carbonyl group | -0.723 | -0.179 |
| COC(=O)C(N)C(=O)OCC=O + OO -> COC(=O)C(N)C(=O)OCC(=O)O + O | oxidation of the C(=O)-H group with hydrogen peroxide | -3.828 | -3.764 |
| COC(=O)C(N)C(=O)OCC=O + O -> COC(=O)C(N)C(=O)OCC(O)O | hydration of the carbonyl group | -0.422 | 0.084 |
| COC(=O)C(N)C(=O)OCC=O + O -> CO + NC(C(=O)O)C(=O)OCC=O | hydrolysis of the C(=O)-O bond | 0.173 | 0.137 |
| COC(=O)C(N)C(=O)OCC=O + CO -> COC(=O)C(N)C(=O)OCC(O)OC | addition of methanol to the carbonyl group | -0.544 | -0.003 |
| COC(=O)C(N)C(=O)OCC=O + O -> COC(=O)C(N)C(=O)O + O=CCO | hydrolysis of the C(=O)-O bond | 0.003 | -0.047 |
| COC(=O)C(N)C(=O)OCC=O + CN -> CN=CCOC(=O)C(N)C(=O)OC + O | imine formation with methylamine | -0.241 | -0.191 |
| CSCOc1cccc(N)c1 + ClCl -> CSCOc1cc(N)ccc1Cl + Cl | chlorination of the aromatic ring | -1.149 | -1.127 |
| CSCOc1cccc(N)c1 + OO -> CS(=O)COc1cccc(N)c1 + O | oxidation of the sulfur atom with hydrogen peroxide | -2.179 | -2.092 |
| CSCOc1cccc(N)c1 + ClCl -> CSCOc1cccc(N)c1Cl + Cl | chlorination of the aromatic ring | -1.260 | -1.223 |
| CSCOc1cccc(N)c1 + O[N+](=O)[O-] -> CSCOc1cc(N)ccc1[N+](=O)[O-] + O | nitration of the aromatic ring with nitric acid | -1.186 | -1.112 |
| CSCOc1cccc(N)c1 + ClCl -> CSC(Cl)Oc1cccc(N)c1 + Cl | chlorination of a saturated carbon | -1.259 | -1.223 |
| CSCOc1cccc(N)c1 + ClCl -> Nc1cccc(OCSCCl)c1 + Cl | chlorination of a saturated carbon | -1.198 | -1.150 |
| CSCOc1cccc(N)c1 + O[N+](=O)[O-] -> CSCOc1cc(N)cc([N+](=O)[O-])c1 + O | nitration of the aromatic ring with nitric acid | -1.339 | -1.271 |
| C#CCN(C)C(=O)CC(C)=O + O -> C#CCNC + CC(=O)CC(=O)O | hydrolysis of the C(=O)-N bond | 0.287 | 0.219 |
| C#CCN(C)C(=O)CC(C)=O + ClCl -> C#CCN(C)C(=O)C(Cl)C(C)=O + Cl | chlorination of a saturated carbon | -1.035 | -1.004 |
| C#CCN(C)C(=O)CC(C)=O + NO -> C#CCN(C)C(=O)CC(C)=NO + O | oxime formation | -0.463 | -0.398 |
| C#CCN(C)C(=O)CC(C)=O + [H][H] -> C#CCN(C)C(=O)CC(C)O | hydrogenation of the C=O bond | -0.730 | -0.324 |
| C#CCN(C)C(=O)CC(C)=O + CO -> C#CCN(C)C(=O)CC(C)(O)OC | addition of methanol to the carbonyl group | -0.519 | 0.086 |
| C#CCN(C)C(=O)CC(C)=O + ClCl -> C#CC(Cl)N(C)C(=O)CC(C)=O + Cl | chlorination of a saturated carbon | -1.204 | -1.170 |
| C#CCN(C)C(=O)CC(C)=O + CN -> C#CCN(C)C(=O)CC(C)=NC + O | imine formation with methylamine | -0.063 | -0.008 |
| C#CCN(C)C(=O)CC(C)=O + C -> C#CCN(C)C=O + CCC(C)=O | exchange of groups with methane | 0.280 | 0.146 |
| COCCCC(Br)C(C)(C)C + ClCl -> COCCCC(Cl)(Br)C(C)(C)C + Cl | chlorination of a saturated carbon | -1.130 | -1.102 |
| COCCCC(Br)C(C)(C)C + Cl -> COCCCC(Cl)C(C)(C)C + Br | exchange of bromine for chlorine | 0.077 | 0.072 |
| COCCCC(Br)C(C)(C)C + C -> CC + COCCCC(Br)C(C)C | exchange of groups with methane | 0.168 | 0.103 |
| COCCCC(Br)C(C)(C)C + N -> COCCCC(N)C(C)(C)C + Br | exchange of bromine for amino | 0.289 | 0.287 |
| COCCCC(Br)C(C)(C)C + C -> CC(C)(C)CBr + CCCCOC | exchange of groups with methane | 0.178 | 0.034 |
| COCCCC(Br)C(C)(C)C + ClCl -> COCCC(Cl)C(Br)C(C)(C)C + Cl | chlorination of a saturated carbon | -1.145 | -1.116 |
| COCCCC(Br)C(C)(C)C -> COCCC=CC(C)(C)C + Br | loss of hydrogen bromide | 0.740 | 0.236 |
| C=CC1CCCC(C(=O)O)N1 + C -> C=C + CC1CCCC(C(=O)O)N1 | exchange of groups with methane | 0.182 | 0.163 |
| C=CC1CCCC(C(=O)O)N1 + Cl -> CC(Cl)C1CCCC(C(=O)O)N1 | addition of hydrogen chloride to the C=C bond | -0.774 | -0.300 |
| C=CC1CCCC(C(=O)O)N1 + [H][H] -> CCC1CCCC(C(=O)O)N1 | hydrogenation of the C=C bond | -1.312 | -0.927 |
| C=CC1CCCC(C(=O)O)N1 + ClCl -> C=CC1NC(C(=O)O)CCC1Cl + Cl | chlorination of a saturated carbon | -1.343 | -1.327 |
| C=CC1CCCC(C(=O)O)N1 + ClCl -> C=CC1CCCC(Cl)(C(=O)O)N1 + Cl | chlorination of a saturated carbon | -1.478 | -1.439 |
| C=CC1CCCC(C(=O)O)N1 + C=CC=C -> O=C(O)C1CCCC(C2CC=CCC2)N1 | Diels-Alder reaction with 1,3-butadiene | -1.696 | -1.027 |
| C=CC1CCCC(C(=O)O)N1 -> C=CC1CCCCN1 + O=C=O | loss of carbon dioxide | -0.232 | -0.702 |
| C=CC1CCCC(C(=O)O)N1 + O -> O=C(O)C1CCCC(CCO)N1 | addition of water to the C=C bond | -0.451 | 0.063 |
| CCC1CCC=CC1P(C)C + Br -> CCC1CCCC(Br)C1P(C)C | addition of hydrogen bromide to the C=C bond | -0.647 | -0.116 |
| CCC1CCC=CC1P(C)C + Cl -> CCC1CCCC(Cl)C1P(C)C | addition of hydrogen chloride to the C=C bond | -0.559 | -0.032 |
| CCC1CCC=CC1P(C)C + [H][H] -> CCC1CCCCC1P(C)C | hydrogenation of the C=C bond | -1.122 | -0.735 |
| CCC1CCC=CC1P(C)C + O -> CCC1CCC(O)CC1P(C)C | addition of water to the C=C bond | -0.337 | 0.169 |
| CCC1CCC=CC1P(C)C + O -> CCC1CCCC(O)C1P(C)C | addition of water to the C=C bond | -0.319 | 0.195 |
| CCC1CCC=CC1P(C)C + ClCl -> CP(C)C1C=CCCC1CCCl + Cl | chlorination of a saturated carbon | -1.276 | -1.243 |
| CCC1CCC=CC1P(C)C + C -> CC + CC1CCC=CC1P(C)C | exchange of groups with methane | 0.105 | 0.064 |
| CCC1CCC=CC1P(C)C + Cl -> CCC1CCC(Cl)CC1P(C)C | addition of hydrogen chloride to the C=C bond | -0.621 | -0.148 |